# Geometry, calculated (isolated molecules, Å, at the energy minimum)

34
C13H16O5
H 1.0510 -0.3078 0.2587
H 0.0570 -3.9815 0.2127
C -1.8089 0.5369 -0.6539
H 2.9046 4.2249 -0.3710
C 1.8809 -1.0182 0.2876
C 0.0516 1.3699 -1.9591
H 0.6369 1.3843 -2.8672
O -1.6564 -2.1907 0.2830
C 0.4384 2.1928 -0.9000
O 2.4088 -1.1074 1.6004
H 2.6725 -0.6179 -0.3445
H 2.2296 3.1156 0.8424
H 0.9381 -2.2096 -1.2172
C -1.0567 0.5500 -1.8299
O 1.5482 2.9443 -1.1101
C -0.6091 -2.1925 1.1603
C 0.4837 -3.1091 0.7019
C -3.0022 -0.3742 -0.4969
H 1.0332 -3.4222 1.5863
H 2.2974 -3.0065 -0.4256
H 1.2601 4.4889 0.2476
C -0.3008 2.1923 0.2804
H 1.6587 -1.1353 2.2025
H -3.9052 0.1751 -0.2397
O -3.4011 -1.5482 1.5794
H -1.9737 1.3588 1.3193
C -2.7627 -1.3825 0.5914
C -1.4156 1.3643 0.3915
O -0.5512 -1.4664 2.1151
C 2.0006 3.7355 -0.0257
H -0.0194 2.8131 1.1163
H -1.3426 -0.0901 -2.6546
H -3.1760 -0.9182 -1.4259
C 1.4304 -2.3685 -0.2556

Structure: COc1ccc(CC(=O)OC(=O)CCCO)cc1

34
C12H21F
H 1.0678 -0.9729 1.5349
C -2.9475 0.3099 -0.4804
H -0.9287 -1.5563 -1.0175
H 2.8670 1.0800 1.7806
H -2.9564 -0.7181 -0.8466
H 3.9700 0.4339 -0.2018
C -1.7669 1.0842 -1.0659
C 2.2127 0.7756 0.9621
C -2.8491 0.2777 1.0268
C -1.5245 -0.2772 1.4986
H 3.1905 -1.0535 -1.8610
C 3.0461 -0.1019 0.0289
H 0.8837 0.3774 2.6121
H 3.3451 -0.9995 0.5801
H -2.9949 1.2828 1.4331
H -1.4535 -1.3260 1.1980
H -1.8341 1.0898 -2.1551
H -1.8316 2.1267 -0.7411
C -0.1663 -0.8339 -1.3149
H -1.4867 -0.2495 2.5891
C 1.2093 -1.4876 -1.1499
H 2.1356 0.3321 -1.8823
C 2.4124 -0.5443 -1.2897
F -3.8862 -0.5056 1.5378
H 1.2780 -2.2662 -1.9117
C 0.9605 0.1127 1.5553
C -0.3635 0.5246 0.9087
H -3.8922 0.7669 -0.7756
H 1.9331 1.6999 0.4483
H -0.5217 1.5746 1.1905
H -0.3240 -0.6613 -2.3840
H 0.3547 1.2046 -0.9849
C -0.4111 0.5118 -0.6268
H 1.2724 -2.0111 -0.1956

Structure: F[C@@H]1CC[C@@H]2CCCCCC[C@@H]2C1

34
C12H21F
C -0.1398 -0.2684 -0.9949
F 1.5357 -1.9335 -2.8222
C 0.0798 -0.8441 1.5135
C 0.6561 0.1782 -2.2265
H 0.9513 1.2254 -2.0999
H -0.7621 -1.4738 1.2281
H 0.5462 0.5911 3.0260
C -2.4735 0.2512 0.0978
H 1.1200 0.7194 0.4408
H -3.4514 0.3638 -0.3734
H 0.0219 0.1316 -3.1135
C 1.9091 -0.6260 -2.4794
H 2.6484 -1.1745 0.8340
H -2.3954 -0.8054 0.3501
C -0.3535 0.2119 2.5330
H 1.6783 -2.1960 -0.2107
H -1.2820 2.1071 2.8201
H 0.7773 -1.5118 2.0248
H -0.5021 1.9465 1.2741
H -3.1295 0.6442 2.1112
C 2.0032 -1.1648 -0.0464
H -1.0820 1.6600 -0.7852
H -0.4755 -1.2981 -1.1676
C -1.1244 1.4101 1.9939
H 3.6416 -1.3431 -1.4535
C 2.7920 -0.6889 -1.2559
H 3.1861 0.3150 -1.0744
C -1.3908 0.6191 -0.9262
H 2.4528 -0.2329 -3.3396
C 0.7698 -0.3037 0.2479
H -2.9447 2.0704 1.1178
C -2.4807 1.1122 1.3658
H -1.8367 0.5821 -1.9227
H -0.9455 -0.2745 3.3133

Structure: F[C@@H]1CC[C@@H]2CCCCCC[C@H]2C1

34
C12H21F
H 2.2886 -2.0527 1.7724
H -0.6956 1.8179 1.9804
H -1.7735 3.1304 0.3456
H 1.4615 -3.5021 1.2063
H -2.2708 2.5514 -1.8791
H -0.8677 -0.3378 2.8493
H -0.5362 2.6247 -1.7513
C 1.1764 0.4304 -1.3507
H -2.4796 1.5317 0.3301
C -1.3284 0.6303 -2.0626
H 0.4811 2.1471 0.7381
C 1.3845 -2.4171 1.2787
H 0.3865 -2.1980 -0.6185
C -0.1477 0.0752 0.8476
C -1.5760 2.0921 0.0685
C 1.2530 -1.7760 -0.1000
H -1.8468 -0.0733 -1.4100
H 0.8784 -0.1192 2.7419
H 1.9539 0.1095 0.5854
H 2.1357 0.1511 -1.7954
C -1.4082 2.0372 -1.4516
H 2.1290 -2.0174 -0.7051
F 0.3699 -2.5768 3.4151
C 0.1966 -2.0472 2.1350
C 1.0945 -0.2603 0.0095
H -1.0130 -0.4072 0.3829
C 0.0095 -0.5506 2.2361
H -1.8865 0.6205 -3.0004
H 1.2306 1.5098 -1.1984
H -0.7109 -2.5068 1.7329
C 0.0876 0.1329 -2.3790
C -0.4320 1.5826 0.9464
H 0.0525 -0.9389 -2.5879
H 0.4031 0.6066 -3.3122

Structure: F[C@@H]1CC[C@H]2CCCCCC[C@@H]2C1

34
C12H21F
C -1.9479 -2.2829 0.8105
H -0.4053 -3.5926 1.4479
C 1.0843 -0.5220 0.8383
C -0.5563 0.7670 -0.7125
C 1.1193 2.0162 0.6647
H 1.8992 2.2935 -2.6692
H 1.7128 2.0195 1.5799
H -2.4201 -2.4062 1.7884
H -0.8015 -1.2929 -1.2454
C -1.4388 -0.4632 -0.9304
C 0.4237 -1.6267 1.6804
F 2.7946 3.3000 -0.4059
H -2.1321 -0.1609 1.0935
C 2.0292 2.1392 -0.5346
C 1.2299 2.2040 -1.8135
C -0.4633 -2.6305 0.9351
H -0.1351 -1.1693 2.5031
C 0.3538 0.9610 -1.9267
H 2.7376 1.3072 -0.5714
H 1.9937 -0.2206 1.3641
H 0.6082 3.1021 -1.7820
H -2.4098 -3.0254 0.1545
H 1.4214 -0.9535 -0.1087
H -0.4494 0.8294 1.4326
H -2.0895 -0.2580 -1.7827
H -0.0328 -2.8038 -0.0541
C 0.2521 0.7508 0.5990
H -0.2574 1.0151 -2.8296
H 0.4782 2.9016 0.6843
H -1.2127 1.6443 -0.6510
C -2.2724 -0.8825 0.2881
H 1.2316 -2.1925 2.1478
H -3.3353 -0.8448 0.0466
H 0.9901 0.0776 -2.0409

Structure: F[C@@H]1CC[C@H]2CCCCCC[C@H]2C1